## Effects of one substituent, calculated (gas phase, 298.15 K, machine-learned potential, ±0.02 eV)

### Bond dissociation enthalpy

substituent	molecule	product	bond dissociation enthalpy (eV)
dihydroxyboryl	CSCc1cccc(B(O)O)c1	CSCc1c[c]cc(B(O)O)c1 + [H]	4.874
4-aminophenyl	CSCc1cccc(-c2ccc(N)cc2)c1	CSCc1c[c]cc(-c2ccc(N)cc2)c1 + [H]	4.878
H	CSCc1ccccc1	CSCc1c[c]ccc1 + [H]	4.882
vinyl	C=Cc1cccc(CSC)c1	C=Cc1c[c]cc(CSC)c1 + [H]	4.885
hydroxy	CSCc1cccc(O)c1	CSCc1c[c]cc(O)c1 + [H]	4.887
acetyl	CSCc1cccc(C(C)=O)c1	CSCc1c[c]cc(C(C)=O)c1 + [H]	4.893
dimethoxyphosphoryloxy	COP(=O)(OC)Oc1cccc(CSC)c1	COP(=O)(OC)Oc1c[c]cc(CSC)c1 + [H]	4.895
nitroamino	CSCc1cccc(N[N+](=O)[O-])c1	CSCc1c[c]cc(N[N+](=O)[O-])c1 + [H]	4.908

### Proton affinity

substituent	molecule	product	proton affinity (eV)
cyano	N#CC1=CCCS1(=O)=O	N#CC1=CCCS1(=O)=[OH+]	7.999
nitro	O=[N+]([O-])C1=CCCS1(=O)=O	O=[N+]([O-])C1=CCCS1(=O)=[OH+]	8.126
fluoro	O=S1(=O)CCC=C1F	O=S1(=[OH+])CCC=C1F	8.176
trifluoromethyl	O=S1(=O)CCC=C1C(F)(F)F	O=S1(=[OH+])CCC=C1C(F)(F)F	8.193
chloro	O=S1(=O)CCC=C1Cl	O=S1(=[OH+])CCC=C1Cl	8.288
difluoromethyl	O=S1(=O)CCC=C1C(F)F	O=S1(=[OH+])CCC=C1C(F)F	8.345
cyanomethyl	N#CCC1=CCCS1(=O)=O	N#CCC1=CCCS1(=O)=[OH+]	8.380
4-cyanophenyl	N#Cc1ccc(C2=CCCS2(=O)=O)cc1	N#Cc1ccc(C2=CCCS2(=O)=[OH+])cc1	8.386
mercapto	O=S1(=O)CCC=C1S	O=S1(=[OH+])CCC=C1S	8.423
4-pyridyl	O=S1(=O)CCC=C1c1ccncc1	O=S1(=[OH+])CCC=C1c1ccncc1	8.442
ethynyl	C#CC1=CCCS1(=O)=O	C#CC1=CCCS1(=O)=[OH+]	8.444
formyl	O=CC1=CCCS1(=O)=O	O=CC1=CCCS1(=O)=[OH+]	8.448
H	O=S1(=O)C=CCC1	O=S1(=[OH+])C=CCC1	8.452
fluoromethyl	O=S1(=O)CCC=C1CF	O=S1(=[OH+])CCC=C1CF	8.483
vinyl	C=CC1=CCCS1(=O)=O	C=CC1=CCCS1(=O)=[OH+]	8.536
amino	NC1=CCCS1(=O)=O	NC1=CCCS1(=O)=[OH+]	8.561
methoxy	COC1=CCCS1(=O)=O	COC1=CCCS1(=O)=[OH+]	8.565
silyl	O=S1(=O)CCC=C1[SiH3]	O=S1(=[OH+])CCC=C1[SiH3]	8.567
4-chlorophenyl	O=S1(=O)CCC=C1c1ccc(Cl)cc1	O=S1(=[OH+])CCC=C1c1ccc(Cl)cc1	8.574
methylthio	CSC1=CCCS1(=O)=O	CSC1=CCCS1(=O)=[OH+]	8.577
acetyl	CC(=O)C1=CCCS1(=O)=O	CC(=O)C1=CCCS1(=O)=[OH+]	8.585
4-fluorophenyl	O=S1(=O)CCC=C1c1ccc(F)cc1	O=S1(=[OH+])CCC=C1c1ccc(F)cc1	8.585
2-thienyl	O=S1(=O)CCC=C1c1cccs1	O=S1(=[OH+])CCC=C1c1cccs1	8.604
2-furyl	O=S1(=O)CCC=C1c1ccco1	O=S1(=[OH+])CCC=C1c1ccco1	8.608
dimethylamino	CN(C)C1=CCCS1(=O)=O	CN(C)C1=CCCS1(=O)=[OH+]	8.614
cyclobutyl	O=S1(=O)CCC=C1C1CCC1	O=S1(=[OH+])CCC=C1C1CCC1	8.631
dihydroxyboryl	O=S1(=O)CCC=C1B(O)O	O=S1(=[OH+])CCC=C1B(O)O	8.636
isopropyl	CC(C)C1=CCCS1(=O)=O	CC(C)C1=CCCS1(=O)=[OH+]	8.642
cyclopropyl	O=S1(=O)CCC=C1C1CC1	O=S1(=[OH+])CCC=C1C1CC1	8.662
dimethylphosphino	CP(C)C1=CCCS1(=O)=O	CP(C)C1=CCCS1(=O)=[OH+]	8.672
methoxycarbonyl	COC(=O)C1=CCCS1(=O)=O	COC(=O)C1=CCCS1(=O)=[OH+]	8.674
phenoxy	O=S1(=O)CCC=C1Oc1ccccc1	O=S1(=[OH+])CCC=C1Oc1ccccc1	8.675
oxiranyl	O=S1(=O)CCC=C1C1CO1	O=S1(=[OH+])CCC=C1C1CO1	8.721
allyl	C=CCC1=CCCS1(=O)=O	C=CCC1=CCCS1(=O)=[OH+]	8.747
hydroxymethyl	O=S1(=O)CCC=C1CO	O=S1(=[OH+])CCC=C1CO	8.759
acetoxy	CC(=O)OC1=CCCS1(=O)=O	CC(=O)OC1=CCCS1(=O)=[OH+]	8.844
4-aminophenyl	Nc1ccc(C2=CCCS2(=O)=O)cc1	Nc1ccc(C2=CCCS2(=O)=[OH+])cc1	8.861
benzyl	O=S1(=O)CCC=C1Cc1ccccc1	O=S1(=[OH+])CCC=C1Cc1ccccc1	8.878
carboxymethyl	O=C(O)CC1=CCCS1(=O)=O	O=C(O)CC1=CCCS1(=O)=[OH+]	9.022
2-oxopropyl	CC(=O)CC1=CCCS1(=O)=O	CC(=O)CC1=CCCS1(=O)=[OH+]	9.163

substituent	molecule	product	proton affinity (eV)
nitro	O=[N+]([O-])c1nc(C(F)(F)F)co1	O=[N+]([O-])c1[nH+]c(C(F)(F)F)co1	7.987
cyano	N#Cc1nc(C(F)(F)F)co1	N#Cc1[nH+]c(C(F)(F)F)co1	8.017
trifluoromethyl	FC(F)(F)c1coc(C(F)(F)F)n1	FC(F)(F)c1coc(C(F)(F)F)[nH+]1	8.205
fluoro	Fc1nc(C(F)(F)F)co1	Fc1[nH+]c(C(F)(F)F)co1	8.245
formyl	O=Cc1nc(C(F)(F)F)co1	O=Cc1[nH+]c(C(F)(F)F)co1	8.423
methylsulfonyl	CS(=O)(=O)c1nc(C(F)(F)F)co1	CS(=O)(=O)c1[nH+]c(C(F)(F)F)co1	8.468
chloro	FC(F)(F)c1coc(Cl)n1	FC(F)(F)c1coc(Cl)[nH+]1	8.490
carboxy	O=C(O)c1nc(C(F)(F)F)co1	O=C(O)c1[nH+]c(C(F)(F)F)co1	8.508
bromo	FC(F)(F)c1coc(Br)n1	FC(F)(F)c1coc(Br)[nH+]1	8.568
H	FC(F)(F)c1cocn1	FC(F)(F)c1coc[nH+]1	8.574
acetyl	CC(=O)c1nc(C(F)(F)F)co1	CC(=O)c1[nH+]c(C(F)(F)F)co1	8.620
carbamoyl	NC(=O)c1nc(C(F)(F)F)co1	NC(=O)c1[nH+]c(C(F)(F)F)co1	8.661
hydroxy	Oc1nc(C(F)(F)F)co1	Oc1[nH+]c(C(F)(F)F)co1	8.718
ethynyl	C#Cc1nc(C(F)(F)F)co1	C#Cc1[nH+]c(C(F)(F)F)co1	8.721
methoxycarbonyl	COC(=O)c1nc(C(F)(F)F)co1	COC(=O)c1[nH+]c(C(F)(F)F)co1	8.733
mercapto	FC(F)(F)c1coc(S)n1	FC(F)(F)c1coc(S)[nH+]1	8.770
methyl	Cc1nc(C(F)(F)F)co1	Cc1[nH+]c(C(F)(F)F)co1	8.903
vinyl	C=Cc1nc(C(F)(F)F)co1	C=Cc1[nH+]c(C(F)(F)F)co1	8.929
methoxy	COc1nc(C(F)(F)F)co1	COc1[nH+]c(C(F)(F)F)co1	8.946
hydroxymethyl	OCc1nc(C(F)(F)F)co1	OCc1[nH+]c(C(F)(F)F)co1	8.973
methylthio	CSc1nc(C(F)(F)F)co1	CSc1[nH+]c(C(F)(F)F)co1	8.974
ethyl	CCc1nc(C(F)(F)F)co1	CCc1[nH+]c(C(F)(F)F)co1	9.002
acetoxy	CC(=O)Oc1nc(C(F)(F)F)co1	CC(=O)Oc1[nH+]c(C(F)(F)F)co1	9.031
isopropyl	CC(C)c1nc(C(F)(F)F)co1	CC(C)c1[nH+]c(C(F)(F)F)co1	9.053
phenyl	FC(F)(F)c1coc(-c2ccccc2)n1	FC(F)(F)c1coc(-c2ccccc2)[nH+]1	9.096
amino	Nc1nc(C(F)(F)F)co1	Nc1[nH+]c(C(F)(F)F)co1	9.100
cyclopropyl	FC(F)(F)c1coc(C2CC2)n1	FC(F)(F)c1coc(C2CC2)[nH+]1	9.109
tert-butyl	CC(C)(C)c1nc(C(F)(F)F)co1	CC(C)(C)c1[nH+]c(C(F)(F)F)co1	9.125
aminomethyl	NCc1nc(C(F)(F)F)co1	NCc1[nH+]c(C(F)(F)F)co1	9.164
benzyl	FC(F)(F)c1coc(Cc2ccccc2)n1	FC(F)(F)c1coc(Cc2ccccc2)[nH+]1	9.195
acetamido	CC(=O)Nc1nc(C(F)(F)F)co1	CC(=O)Nc1[nH+]c(C(F)(F)F)co1	9.284
dimethylamino	CN(C)c1nc(C(F)(F)F)co1	CN(C)c1[nH+]c(C(F)(F)F)co1	9.441